# Geometry (calculated, isolated molecules, Å, at the energy minimum)

10
C4H5F
H 1.506 -1.032 0.126
H -1.523 -0.865 -0.513
F 0.033 2.974 -0.469
H -0.414 2.402 1.425
C -0.283 2.014 0.427
C -0.543 -0.504 -0.217
C -0.413 0.763 0.083
H 0.720 -1.938 -1.174
C 0.577 -1.500 -0.187
H 0.341 -2.313 0.500
SMILES: CC=C=CF